**Enthalpies of homolysis (calculated, isolated molecules, 298.15 K, machine-learned potential, ±0.5 kcal/mol)**

**N#CC(CC(F)(F)F)C1CCC1**

bond,radicals formed,enthalpy of homolysis (kcal/mol)
C-C,N#C[CH]C1CCC1 + [CH2]C(F)(F)F,81.8
C-C,N#C[CH]CC(F)(F)F + [CH]1CCC1,84.0
C-H,N#C[C](CC(F)(F)F)C1CCC1 + hydrogen atom ([H]),89.7
C-H,N#CC(CC(F)(F)F)[C]1CCC1 + hydrogen atom ([H]),99.6
C-C,[CH2]C(C#N)C1CCC1 + F[C](F)F,100.0
C-H,N#CC(CC(F)(F)F)C1C[CH]C1 + hydrogen atom ([H]),100.6
C-H,N#CC(CC(F)(F)F)C1[CH]CC1 + hydrogen atom ([H]),100.7
C-H,N#CC([CH]C(F)(F)F)C1CCC1 + hydrogen atom ([H]),102.5
C-C,[C]#N + FC(F)(F)C[CH]C1CCC1,116.9
C-F,N#CC(C[C](F)F)C1CCC1 + fluorine atom ([F]),126.7

**CSC1CCCCC1C1CC1**

bond,radicals formed,enthalpy of homolysis (kcal/mol)
C-S,C[S] + [CH]1CCCCC1C1CC1,71.9
C-S,methyl radical ([CH3]) + [S]C1CCCCC1C1CC1,72.7
C-H,CS[C]1CCCCC1C1CC1 + hydrogen atom ([H]),92.2
C-H,[CH2]SC1CCCCC1C1CC1 + hydrogen atom ([H]),93.0
C-H,CSC1CCCC[C]1C1CC1 + hydrogen atom ([H]),95.5
C-C,CSC1[CH]CCCC1 + [CH]1CC1,97.1
C-H,CSC1[CH]CCCC1C1CC1 + hydrogen atom ([H]),97.9
C-H,CSC1CC[CH]CC1C1CC1 + hydrogen atom ([H]),98.9
C-H,CSC1C[CH]CCC1C1CC1 + hydrogen atom ([H]),99.2
C-H,CSC1CCC[CH]C1C1CC1 + hydrogen atom ([H]),99.2
C-H,CSC1CCCCC1[C]1CC1 + hydrogen atom ([H]),106.2
C-H,CSC1CCCCC1C1[CH]C1 + hydrogen atom ([H]),108.6